Computed enthalpies of isomers of C15H22O4 (isolated molecules, 298.15 K, machine-learned potential, ±0.3 kcal/mol)

isomer: enthalpy above the lowest of these (kcal/mol)
CC(C)(C)[C@H](O)[C@H]1CO[C@@H](OCc2ccccc2)O1: 0.0
CC(C)(C)[C@H](O)[C@@H]1CO[C@H](OCc2ccccc2)O1: 0.4
CC(C)(C)[C@H](O)[C@H]1CO[C@H](OCc2ccccc2)O1: 2.0
CC(C)(C)[C@H](O)[C@@H]1CO[C@@H](OCc2ccccc2)O1: 0.9